## Proton affinities, calculated (gas phase, 298.15 K, ±1.8 kJ/mol)

### O=C(Br)CO

ion formed,atom,proton affinity (kJ/mol)
OCC(=[OH+])Br,O,754
O=C(Br)C[OH2+],O,734

### O=C(Br)C[N+](=O)[O-]

ion formed,atom,proton affinity (kJ/mol)
O=[N+]([O-])CC(=[OH+])Br,O,691